Calculated positions (Å), relaxed molecules. Atoms in the order of the SMILES, hydrogens last

CS(=O)(=O)C[C@H](Br)C(F)F

atom x y z
C1 0.481 2.323 0.782
S2 1.369 0.829 0.486
O3 2.208 0.595 1.622
O4 1.926 0.886 -0.834
C5 0.154 -0.484 0.493
C6 -0.556 -0.691 -0.827
Br7 -2.004 0.576 -1.104
C8 -1.150 -2.083 -0.926
F9 -1.925 -2.350 0.149
F10 -0.132 -2.981 -0.919
H11 -0.183 2.526 -0.051
H12 -0.064 2.235 1.718
H13 1.247 3.090 0.863
H14 0.768 -1.363 0.707
H15 -0.531 -0.334 1.325
H16 0.131 -0.543 -1.656
H17 -1.739 -2.228 -1.829

Bonds of each atom but hydrogen, with their lengths:
C1: S2 1.763, H11 1.084, H12 1.087, H13 1.087
S2: C1 1.763, O3 1.431, O4 1.434, C5 1.789
O3: S2 1.431
O4: S2 1.434
C5: S2 1.789, C6 1.513, H14 1.093, H15 1.088
C6: C5 1.513, Br7 1.944, C8 1.517, H16 1.087
Br7: C6 1.944
C8: C6 1.517, F9 1.352, F10 1.357, H17 1.088
F9: C8 1.352
F10: C8 1.357

C6 [C@H]: H16, Br7, C8 anticlockwise seen from C5

NCCS(N)(=O)=O

atom x y z
N1 -0.421 1.154 -1.855
C2 -0.097 1.505 -0.478
C3 0.706 0.388 0.177
S4 -0.348 -0.937 0.692
N5 0.722 -2.068 1.220
O6 -1.099 -0.492 1.823
O7 -1.007 -1.460 -0.467
H8 -0.924 1.910 -2.297
H9 -1.021 0.339 -1.872
H10 -0.965 1.734 0.150
H11 0.534 2.393 -0.492
H12 1.210 0.726 1.080
H13 1.431 -0.025 -0.522
H14 0.577 -2.272 2.198
H15 0.700 -2.894 0.641

Bonds of each atom but hydrogen, with their lengths:
N1: C2 1.457, H8 1.010, H9 1.012
C2: N1 1.457, C3 1.524, H10 1.096, H11 1.089
C3: C2 1.524, S4 1.770, H12 1.088, H13 1.088
S4: C3 1.770, N5 1.644, O6 1.429, O7 1.432
N5: S4 1.644, H14 1.010, H15 1.009
O6: S4 1.429
O7: S4 1.432

O=[N+]([O-])c1ccc(/C=C/C=C\[C@H]2CO2)cc1

atom x y z
O1 -2.094 3.478 4.155
N2 -2.828 2.594 3.737
O3 -3.944 2.350 4.172
C4 -2.330 1.764 2.636
C5 -3.133 0.747 2.146
C6 -2.648 -0.033 1.107
C7 -1.379 0.189 0.559
C8 -0.921 -0.677 -0.524
C9 0.318 -0.714 -1.047
C10 0.673 -1.611 -2.128
C11 1.892 -1.745 -2.679
C12 3.105 -1.013 -2.288
C13 4.423 -1.643 -2.421
O14 3.990 -0.676 -3.371
C15 -0.604 1.238 1.076
C16 -1.071 2.025 2.114
H17 -4.107 0.580 2.576
H18 -3.259 -0.834 0.714
H19 -1.663 -1.362 -0.922
H20 1.086 -0.060 -0.654
H21 -0.130 -2.227 -2.515
H22 2.027 -2.447 -3.493
H23 3.007 -0.224 -1.554
H24 5.229 -1.324 -1.774
H25 4.481 -2.659 -2.796
H26 0.370 1.449 0.659
H27 -0.485 2.834 2.519

Bonds of each atom but hydrogen, with their lengths:
O1: N2 1.223
N2: O1 1.223, O3 1.222, C4 1.466
O3: N2 1.222
C4: N2 1.466, C5 1.385, C16 1.388
C5: C4 1.385, C6 1.387, H17 1.078
C6: C5 1.387, C7 1.400, H18 1.081
C7: C6 1.400, C8 1.460, C15 1.403
C8: C7 1.460, C9 1.345, H19 1.085
C9: C8 1.345, C10 1.449, H20 1.083
C10: C9 1.449, C11 1.344, H21 1.084
C11: C10 1.344, C12 1.470, H22 1.083
C12: C11 1.470, C13 1.467, O14 1.439, H23 1.082
C13: C12 1.467, O14 1.423, H24 1.082, H25 1.085
O14: C12 1.439, C13 1.423
C15: C7 1.403, C16 1.384, H26 1.080
C16: C4 1.388, C15 1.384, H27 1.078

C8=C9 E: C7 and C10 on opposite sides
C10=C11 Z: C9 and C12 on the same side